## Conformers (computed, isolated molecules, atoms numbered as in the SMILES, hydrogens last, ±0.1 kcal/mol)

### C=C[C@H](C[C@@H](C=C)[C@@H]1CO1)c1ccc(Cl)cc1

conformer: shape | ΔE (kcal/mol)
- 1: C1-C2-C3-C4 4°; C2-C3-C4-C5 173°; C3-C4-C5-C6 172°; C4-C5-C6-C7 7°; C4-C5-C8-C9 152° | 0.00
- 2: C1-C2-C3-C4 -117°; C2-C3-C4-C5 176°; C3-C4-C5-C6 171°; C4-C5-C6-C7 -118°; C4-C5-C8-C9 148° | 0.05
- 3: C1-C2-C3-C4 -119°; C2-C3-C4-C5 65°; C3-C4-C5-C6 67°; C4-C5-C6-C7 -121°; C4-C5-C8-C9 140° | 0.45
- 4: C1-C2-C3-C4 7°; C2-C3-C4-C5 73°; C3-C4-C5-C6 76°; C4-C5-C6-C7 8°; C4-C5-C8-C9 143° | 1.24

### C=C[C@@H](C[C@@H](C=C)[C@H]1CO1)c1ccc(Cl)cc1

- 1: C1-C2-C3-C4 -129°; C2-C3-C4-C5 -174°; C3-C4-C5-C6 62°; C4-C5-C6-C7 -116°; C4-C5-C8-C9 -145° | 0.00
- 2: C1-C2-C3-C4 -3°; C2-C3-C4-C5 -176°; C3-C4-C5-C6 64°; C4-C5-C6-C7 -127°; C4-C5-C8-C9 90° | 0.47
- 3: C1-C2-C3-C4 -5°; C2-C3-C4-C5 -176°; C3-C4-C5-C6 67°; C4-C5-C6-C7 -127°; C4-C5-C8-C9 -30° | 0.59
- 4: C1-C2-C3-C4 -2°; C2-C3-C4-C5 -177°; C3-C4-C5-C6 71°; C4-C5-C6-C7 10°; C4-C5-C8-C9 93° | 1.12
- 5: C1-C2-C3-C4 126°; C2-C3-C4-C5 -65°; C3-C4-C5-C6 173°; C4-C5-C6-C7 2°; C4-C5-C8-C9 100° | 1.73